Calculated conformers of CS(=O)(=O)CNC(=O)NCC=O (isolated molecules, atoms numbered as in the SMILES, hydrogens last, machine-learned potential, ±0.1 kcal/mol):

| conformer | shape | ΔE (kcal/mol) |
| --- | --- | --- |
| 1 | C1-S2-C5-N6 69°; S2-C5-N6-C7 -96°; C5-N6-C7-O8 -15°; N6-C7-N9-C10 -167°; C7-N9-C10-C11 70° | 0.00 |
| 2 | C1-S2-C5-N6 -71°; S2-C5-N6-C7 93°; C5-N6-C7-O8 9°; N6-C7-N9-C10 -171°; C7-N9-C10-C11 159° | 0.07 |
| 3 | C1-S2-C5-N6 73°; S2-C5-N6-C7 -93°; C5-N6-C7-O8 -10°; N6-C7-N9-C10 171°; C7-N9-C10-C11 -160° | 0.08 |
| 4 | C1-S2-C5-N6 -33°; S2-C5-N6-C7 -77°; C5-N6-C7-O8 -170°; N6-C7-N9-C10 162°; C7-N9-C10-C11 -68°; hydrogen bond N9-H···O3 1.94 Å | 2.30 |
| 5 | C1-S2-C5-N6 50°; S2-C5-N6-C7 93°; C5-N6-C7-O8 154°; N6-C7-N9-C10 -169°; C7-N9-C10-C11 73°; hydrogen bond N9-H···O4 1.95 Å | 2.44 |